Computed reaction thermochemistry (isolated molecules, 298.15 K, ±2 to 5 kJ/mol)

reaction: heat of reaction (kJ/mol) | ΔG (kJ/mol)
COC(=O)CC(=O)CCc1ccccc1 + ClCl ⇌ COC(=O)CC(=O)CCc1ccccc1Cl + Cl: -127.4 | -120.8
COC(=O)CC(=O)CCc1ccccc1 + ClCl ⇌ COC(=O)CC(=O)CC(Cl)c1ccccc1 + Cl: -122.9 | -118.3
COC(=O)CC(=O)CCc1ccccc1 + [H][H] ⇌ COC(=O)CC(O)CCc1ccccc1: -74.5 | -32.9
COC(=O)CC(=O)CCc1ccccc1 + C#N ⇌ COC(=O)CC(O)(C#N)CCc1ccccc1: -60.7 | -9.8
COC(=O)CC(=O)CCc1ccccc1 + C ⇌ CCC(=O)CC(=O)OC + Cc1ccccc1: 11.8 | -2.6
COC(=O)CC(=O)CCc1ccccc1 + NO ⇌ COC(=O)CC(CCc1ccccc1)=NO + O: -45.9 | -38.4
COC(=O)CC(=O)CCc1ccccc1 + CN ⇌ CN=C(CCc1ccccc1)CC(=O)OC + O: -6.9 | 1.6
COC(=O)CC(=O)CCc1ccccc1 + O[N+](=O)[O-] ⇌ COC(=O)CC(=O)CCc1cccc([N+](=O)[O-])c1 + O: -135.1 | -123.3
C=C(C)C(Cl)CBr + C=CC=C ⇌ CC1(C(Cl)CBr)CC=CCC1: -154.3 | -88.2
C=C(C)C(Cl)CBr + Br ⇌ CC(CBr)C(Cl)CBr: -62.9 | -14.9
C=C(C)C(Cl)CBr + ClCl ⇌ C=C(C)C(Cl)(Cl)CBr + Cl: -102.2 | -96.9
C=C(C)C(Cl)CBr ⇌ C=C(C)C(=C)Cl + Br: 58.1 | 15.3
C=C(C)C(Cl)CBr + ClCl ⇌ C=C(C)C(Cl)C(Cl)Br + Cl: -100.2 | -96.7
C=C(C)C(Cl)CBr ⇌ C=C(C)C=CBr + Cl: 53.9 | 9.8
C=C(C)C(Cl)CBr + O ⇌ CC(C)(O)C(Cl)CBr: -50.7 | -1.1
C=C(C)C(Cl)CBr + Cl ⇌ CC(C)(Cl)C(Cl)CBr: -63.3 | -15.6
CCC1CCN(C(F)(F)F)C(=O)C1 + C ⇌ CC + CC1CCN(C(F)(F)F)C(=O)C1: 9.6 | 5.7
CCC1CCN(C(F)(F)F)C(=O)C1 + ClCl ⇌ CCC1CC(=O)N(C(F)(F)F)C(Cl)C1 + Cl: -129.2 | -125.3
CCC1CCN(C(F)(F)F)C(=O)C1 + ClCl ⇌ O=C1CC(CCCl)CCN1C(F)(F)F + Cl: -119.0 | -115.3
C=CCOC=COc1ccccc1 + ClCl ⇌ C=CC(Cl)OC=COc1ccccc1 + Cl: -131.0 | -128.6
C=CCOC=COc1ccccc1 + ClCl ⇌ C=CCOC=COc1cccc(Cl)c1 + Cl: -121.5 | -118.4
C=CCOC=COc1ccccc1 + C ⇌ C=CC + COC=COc1ccccc1: 18.4 | 6.9
C=CCOC=COc1ccccc1 + O ⇌ C=CCOC(O)COc1ccccc1: -69.4 | -24.1
C=CCOC=COc1ccccc1 + C ⇌ C=C + CCOC=COc1ccccc1: 17.4 | 10.9
C=CCOC=COc1ccccc1 + O[N+](=O)[O-] ⇌ C=CCOC=COc1ccc([N+](=O)[O-])cc1 + O: -126.4 | -122.1
C=CCOC=COc1ccccc1 + Cl ⇌ C=CCOC(Cl)COc1ccccc1: -72.8 | -27.9
C=CCOC=COc1ccccc1 + C=CC=C ⇌ C1=CCC(COC=COc2ccccc2)CC1: -170.2 | -108.2
C[Si](C)(C)C1C=COC1 + ClCl ⇌ C[Si](C)(C)C1C=COC1Cl + Cl: -143.9 | -140.7
C[Si](C)(C)C1C=COC1 + Br ⇌ C[Si](C)(C)C1COC(Br)C1: -77.4 | -31.9
C[Si](C)(C)C1C=COC1 + Br ⇌ C[Si](C)(C)C1COCC1Br: -54.7 | -8.5
C[Si](C)(C)C1C=COC1 + ClCl ⇌ C[Si](C)(C)C1(Cl)C=COC1 + Cl: -138.0 | -134.6
C[Si](C)(C)C1C=COC1 + Cl ⇌ C[Si](C)(C)C1COC(Cl)C1: -70.2 | -25.3
C[Si](C)(C)C1C=COC1 + O ⇌ C[Si](C)(C)C1COC(O)C1: -66.6 | -19.5
C[Si](C)(C)C1C=COC1 + BrBr ⇌ C[Si](C)(C)C1COC(Br)C1Br: -126.3 | -77.2
C[Si](C)(C)C1C=COC1 + Cl ⇌ C[Si](C)(C)C1COCC1Cl: -47.7 | -2.0
CC(OO)C1CC1 + [H][H] ⇌ CC(O)C1CC1 + O: -318.1 | -327.2
CC(OO)C1CC1 + [H][H] ⇌ CCCC(C)OO: -149.7 | -119.0
CC(OO)C1CC1 + C ⇌ CC + OOCC1CC1: 28.9 | 24.9
CC(OO)C1CC1 + [H][H] ⇌ CC(C)C(C)OO: -153.0 | -120.6
CC(OO)C1CC1 ⇌ CC(=O)C1CC1 + O: -269.5 | -316.6
CC(OO)C1CC1 + ClCl ⇌ CC(Cl)(OO)C1CC1 + Cl: -142.1 | -137.1
CC(OO)C1CC1 + ClCl ⇌ CC(OO)C1(Cl)CC1 + Cl: -124.4 | -121.1
CC(OO)C1CC1 + C ⇌ CC1CC1 + CCOO: 29.0 | 18.6
C=C(C=Cc1cccs1)S(C)(=O)=O + O ⇌ C=C(C(O)Cc1cccs1)S(C)(=O)=O: -18.2 | 29.8
C=C(C=Cc1cccs1)S(C)(=O)=O + [H][H] ⇌ C=C(CCc1cccs1)S(C)(=O)=O: -100.0 | -63.1
C=C(C=Cc1cccs1)S(C)(=O)=O + C=C ⇌ CS(=O)(=O)C1=CC(c2cccs2)CCC1: -162.5 | -105.2
C=C(C=Cc1cccs1)S(C)(=O)=O + ClCl ⇌ C=C(C=Cc1ccc(Cl)s1)S(C)(=O)=O + Cl: -106.1 | -103.9
C=C(C=Cc1cccs1)S(C)(=O)=O + Cl ⇌ CS(=O)(=O)C(C=Cc1cccs1)CCl: -50.4 | -7.6
C=C(C=Cc1cccs1)S(C)(=O)=O + O ⇌ CS(=O)(=O)C(C=Cc1cccs1)CO: -37.9 | 8.8
C=C(C=Cc1cccs1)S(C)(=O)=O + O[N+](=O)[O-] ⇌ C=C(C=Cc1sccc1[N+](=O)[O-])S(C)(=O)=O + O: -113.4 | -105.5
C=C(C=Cc1cccs1)S(C)(=O)=O + [H][H] ⇌ CC(C=Cc1cccs1)S(C)(=O)=O: -125.6 | -91.0
C#CC(C)(OC)OC + ClCl ⇌ C#CC(CCl)(OC)OC + Cl: -108.6 | -105.9
C#CC(C)(OC)OC + ClCl ⇌ C#CC(C)(OC)OCCl + Cl: -129.3 | -126.4
C#CC(C)(OC)OC + [H][H] ⇌ C=CC(C)(OC)OC: -184.2 | -146.7
C#CC(C)(OC)OC + C ⇌ C#CC(OC)OC + CC: 29.3 | 23.8
C[Si](C)(C)C=C[N+](=O)[O-] + Br ⇌ C[Si](C)(C)C(Br)C[N+](=O)[O-]: -65.6 | -20.4
C[Si](C)(C)C=C[N+](=O)[O-] + Cl ⇌ C[Si](C)(C)C(Cl)C[N+](=O)[O-]: -53.7 | -9.2
C[Si](C)(C)C=C[N+](=O)[O-] + BrBr ⇌ C[Si](C)(C)C(Br)C(Br)[N+](=O)[O-]: -91.0 | -40.4
C[Si](C)(C)C=C[N+](=O)[O-] + O ⇌ C[Si](C)(C)CC(O)[N+](=O)[O-]: -60.7 | -13.2
C[Si](C)(C)C=C[N+](=O)[O-] + Cl ⇌ C[Si](C)(C)CC(Cl)[N+](=O)[O-]: -48.3 | -2.1
C[Si](C)(C)C=C[N+](=O)[O-] + C=CC=C ⇌ C[Si](C)(C)C1CC=CCC1[N+](=O)[O-]: -166.1 | -101.4
C[Si](C)(C)C=C[N+](=O)[O-] + O ⇌ C[Si](C)(C)C(O)C[N+](=O)[O-]: -30.1 | 17.4
C[Si](C)(C)C=C[N+](=O)[O-] + ClCl ⇌ C[Si](C)(C=C[N+](=O)[O-])CCl + Cl: -103.3 | -101.5
CC(C)(C)C(C)(O)C#N + O ⇌ CC(C)(C)C(C)(O)C(N)=O: -82.1 | -32.4
CC(C)(C)C(C)(O)C#N + C ⇌ CC + CC(C)(C)C(O)C#N: 22.1 | 16.2
CC(C)(C)C(C)(O)C#N + ClCl ⇌ CC(C)(C)C(O)(C#N)CCl + Cl: -113.0 | -110.0
CC(C)(C)C(C)(O)C#N ⇌ C=C(C#N)C(C)(C)C + O: 35.5 | -11.9
CC(C)(C)C(C)(O)C#N + ClCl ⇌ CC(O)(C#N)C(C)(C)CCl + Cl: -117.0 | -112.3
CC(=O)CC1CCOC1=O + [H][H] ⇌ CC(O)CC1CCOC1=O: -56.6 | -14.3
CC(=O)CC1CCOC1=O + C#N ⇌ CC(O)(C#N)CC1CCOC1=O: -51.3 | 2.5
CC(=O)CC1CCOC1=O + C ⇌ CC + O=CCC1CCOC1=O: 43.1 | 41.6
CC(=O)CC1CCOC1=O + ClCl ⇌ CC(=O)C(Cl)C1CCOC1=O + Cl: -112.0 | -107.9
CC(=O)CC1CCOC1=O + NO ⇌ CC(CC1CCOC1=O)=NO + O: -43.0 | -35.7
CC(=O)CC1CCOC1=O + C ⇌ CC=O + CCC1CCOC1=O: 44.5 | 37.4
CC(=O)CC1CCOC1=O + O ⇌ CC(O)(O)CC1CCOC1=O: -29.7 | 25.0
CC(=O)CC1CCOC1=O + CN ⇌ CN=C(C)CC1CCOC1=O + O: -2.4 | 3.1
COC(=O)c1cc(OCNC(C)=O)cnc1C=NO + ClCl ⇌ CC(=O)NCOc1cnc(C=NO)c(C(=O)OCCl)c1 + Cl: -108.9 | -106.0
COC(=O)c1cc(OCNC(C)=O)cnc1C=NO + [H][H] ⇌ COC(=O)c1cc(OCNC(C)=O)cnc1CNO: -48.7 | -14.3
COC(=O)c1cc(OCNC(C)=O)cnc1C=NO + O ⇌ CC(=O)O + COC(=O)c1cc(OCN)cnc1C=NO: 21.5 | 8.6
COC(=O)c1cc(OCNC(C)=O)cnc1C=NO + O[N+](=O)[O-] ⇌ COC(=O)c1c(C=NO)ncc(OCNC(C)=O)c1[N+](=O)[O-] + O: -88.1 | -85.1
COC(=O)c1cc(OCNC(C)=O)cnc1C=NO + ClCl ⇌ COC(=O)c1cc(OCNC(C)=O)c(Cl)nc1C=NO + Cl: -118.0 | -119.3
COC(=O)c1cc(OCNC(C)=O)cnc1C=NO + O ⇌ CC(=O)NCOc1cnc(C=NO)c(C(=O)O)c1 + CO: 25.0 | 18.5
COC(=O)c1cc(OCNC(C)=O)cnc1C=NO + C ⇌ CC + COC(=O)c1cc(OCNC=O)cnc1C=NO: 43.6 | 38.3
COC(=O)c1cc(OCNC(C)=O)cnc1C=NO + ClCl ⇌ COC(=O)c1cc(OCNC(=O)CCl)cnc1C=NO + Cl: -95.3 | -91.3